Conformers of CS(=O)(=O)c1cc2ccc(Br)cc2o1, calculated (isolated molecules, atoms numbered as in the SMILES, hydrogens last, ±0.1 kcal/mol):

{"conformer": "1", "shape": "C1-S2-C5-C6 116°", "relative_energy_kcal_per_mol": 0.00}
{"conformer": "2", "shape": "C1-S2-C5-C6 179°", "relative_energy_kcal_per_mol": 3.34}